## Electron affinities of radicals, calculated (gas phase, 298.15 K, machine-learned potential, ±1.8 kJ/mol)

radical	anion	electron affinity (kJ/mol)
COOC(=O)[CH]F	COOC(=O)[CH-]F	194.4
COOC(=O)[CH]N	COOC(=O)[CH-]N	125.1
COOC(=O)C[NH]	COOC(=O)C[NH-]	134.4
COOC(=O)[CH]S	COOC(=O)[CH-]S	186.8
COOC(=O)C[S]	COOC(=O)C[S-]	251.8
COOC(=O)[CH]S(C)=O	COOC(=O)[CH-]S(C)=O	272.5
[CH2]S(=O)CC(=O)OOC	[CH2-]S(=O)CC(=O)OOC	215.6
COOC(=O)[CH]SC	COOC(=O)[CH-]SC	192.0
[CH2]C(=O)OOC	[CH2-]C(=O)OOC	194.2
[CH2]C(=O)OO[N+](=O)[O-]	[CH2-]C(=O)OO[N+](=O)[O-]	250.9